Calculated bond lengths and angles of CS[C@H](C)Oc1ccccc1OC(=O)C1CC1 (gas phase, atoms numbered as in the SMILES, hydrogens last)

bond: length (Å)
C1-S2: 1.803
S2-C3: 1.813
C3-C4: 1.512
C3-O5: 1.419
O5-C6: 1.359
C6:C7: 1.390
C7:C8: 1.394
C8:C9: 1.387
C9:C10: 1.392
C10:C11: 1.379
C11-O12: 1.389
O12-C13: 1.358
C13=O14: 1.202
C13-C15: 1.475
C15-C16: 1.512
C16-C17: 1.488
C11:C6: 1.398
C17-C15: 1.511
C1-H18: 1.087
C1-H19: 1.088
C1-H20: 1.087
C3-H21: 1.093
C4-H22: 1.089
C4-H23: 1.088
C4-H24: 1.087
C7-H25: 1.078
C8-H26: 1.080
C9-H27: 1.080
C10-H28: 1.080
C15-H29: 1.077
C16-H30: 1.078
C16-H31: 1.079
C17-H32: 1.078
C17-H33: 1.079

angle: value (degrees)
C1-S2-C3: 100.5
S2-C3-C4: 113.7
S2-C3-O5: 113.2
C4-C3-O5: 105.4
C3-O5-C6: 119.7
O5-C6-C7: 126.1
O5-C6-C11: 115.2
C7-C6-C11: 118.7
C6-C7-C8: 119.8
C7-C8-C9: 121.0
C8-C9-C10: 119.4
C9-C10-C11: 119.6
C10-C11-O12: 119.3
C10-C11-C6: 121.5